Vibrations of OCc1cnc(S)nc1, C5H6N2OS, computed (gas phase, harmonic)

Frequencies (harmonic, cm-1): 38, 85, 184, 237, 312, 328, 350, 381, 403, 453, 543, 652, 697, 794, 844, 929, 950, 989, 1001, 1050, 1075, 1188, 1208, 1226, 1274, 1282, 1365, 1415, 1429, 1444, 1516, 1588, 1638, 2722, 3027, 3103, 3160, 3175, 3835
Zero-point energy: 286 kJ/mol
Entropy at 298.15 K (vibrations below 60 cm^-1 counted as 60): 383.1 J/(mol K)
Rotational constants (GHz): 4.786, 0.706, 0.638